Computed vibrations (isolated molecules, harmonic)

C=C(C)c1ccc[nH]1, C7H9N

Frequencies (harmonic, cm-1): 38, 176, 195, 214, 373, 454, 469, 514, 603, 617, 633, 725, 746, 814, 869, 880, 893, 929, 976, 1022, 1056, 1070, 1112, 1138, 1191, 1283, 1354, 1413, 1437, 1458, 1475, 1488, 1496, 1511, 1598, 1687, 3040, 3105, 3136, 3150, 3236, 3251, 3262, 3277, 3692
Zero-point energy: 377 kJ/mol
Entropy at 298.15 K (vibrations below 60 cm^-1 counted as 60): 357.2 J/(mol K)
Rotational constants (GHz): 4.671, 1.599, 1.200

C=CCc1ccc(-c2ccccc2)[nH]1, C13H13N

Frequencies (harmonic, cm-1): 30, 49, 74, 89, 120, 155, 265, 279, 334, 378, 406, 409, 453, 509, 526, 592, 626, 640, 673, 689, 704, 768, 769, 793, 849, 854, 913, 921, 940, 944, 956, 984, 1001, 1011, 1016, 1025, 1047, 1058, 1088, 1101, 1120, 1172, 1202, 1230, 1241, 1273, 1306, 1317, 1326, 1336, 1355, 1429, 1455, 1469, 1486, 1489, 1514, 1559, 1620, 1635, 1658, 1690, 3030, 3087, 3140, 3157, 3172, 3182, 3191, 3199, 3209, 3235, 3243, 3257, 3656
Zero-point energy: 590 kJ/mol
Entropy at 298.15 K (vibrations below 60 cm^-1 counted as 60): 461.2 J/(mol K)
Rotational constants (GHz): 1.482, 0.365, 0.304

C=CCc1ccc(-c2ccncc2)[nH]1, C12H12N2

Frequencies (harmonic, cm-1): 25, 48, 74, 88, 124, 158, 257, 283, 333, 377, 383, 407, 461, 515, 537, 592, 639, 670, 677, 690, 747, 769, 793, 829, 860, 870, 914, 943, 948, 960, 975, 1002, 1006, 1013, 1025, 1060, 1089, 1091, 1113, 1122, 1231, 1242, 1245, 1249, 1284, 1312, 1326, 1340, 1354, 1425, 1454, 1460, 1473, 1487, 1511, 1554, 1597, 1627, 1654, 1690, 3031, 3087, 3141, 3157, 3168, 3173, 3188, 3203, 3237, 3245, 3259, 3656
Zero-point energy: 559 kJ/mol
Entropy at 298.15 K (vibrations below 60 cm^-1 counted as 60): 459.8 J/(mol K)
Rotational constants (GHz): 1.507, 0.364, 0.301